Bond lengths and angles (computed, isolated molecules, atoms numbered as in the SMILES, hydrogens last):

CCc1ccc(C(=O)Cc2cccc(C#C/C=N/O)c2)cc1:

bond,length (Å)
C1-C2,1.528
C2-C3,1.503
C3:C4,1.398
C4:C5,1.385
C5:C6,1.397
C6-C7,1.490
C7=O8,1.216
C7-C9,1.519
C9-C10,1.511
C10:C11,1.396
C11:C12,1.390
C12:C13,1.388
C13:C14,1.398
C14-C15,1.427
C15#C16,1.211
C16-C17,1.418
C17=N18,1.283
N18-O19,1.393
C14:C20,1.400
C6:C21,1.395
C21:C22,1.390
C22:C3,1.393
C20:C10,1.390
C1-H23,1.089
C1-H24,1.089
C1-H25,1.089
C2-H26,1.091
C2-H27,1.091
C4-H28,1.083
C5-H29,1.081
C9-H30,1.089
C9-H31,1.090
C11-H32,1.082
C12-H33,1.081
C13-H34,1.080
C17-H35,1.086
O19-H36,0.960
C20-H37,1.082
C21-H38,1.081
C22-H39,1.082

angle,value (degrees)
C1-C2-C3,111.6
C2-C3-C4,120.6
C2-C3-C22,120.9
C4-C3-C22,118.5
C3-C4-C5,120.9
C4-C5-C6,120.4
C5-C6-C7,118.4
C5-C6-C21,119.1
C7-C6-C21,122.6
C6-C7-O8,121.0
C6-C7-C9,119.2
O8-C7-C9,119.8
C7-C9-C10,111.5
C9-C10-C11,120.3

CCc1ccc(C(=O)O)c2cnc(OC(=O)c3nnn[nH]3)nc12:

bond,length (Å)
C1-C2,1.529
C2-C3,1.499
C3:C4,1.373
C4:C5,1.408
C5:C6,1.376
C6-C7,1.485
C7=O8,1.206
C7-O9,1.348
C6:C10,1.428
C10:C11,1.421
C11:N12,1.315
N12:C13,1.340
C13-O14,1.389
O14-C15,1.336
C15=O16,1.201
C15-C17,1.476
C17:N18,1.313
N18:N19,1.356
N19:N20,1.296
N20:N21,1.333
C13:N22,1.292
N22:C23,1.364
C23:C3,1.425
C23:C10,1.414
N21:C17,1.340
C1-H24,1.090
C1-H25,1.089
C1-H26,1.088
C2-H27,1.089
C2-H28,1.090
C4-H29,1.082
C5-H30,1.079
O9-H31,0.965
C11-H32,1.078
N21-H33,1.006

angle,value (degrees)
C1-C2-C3,111.8
C2-C3-C4,122.1
C2-C3-C23,120.3
C4-C3-C23,117.6
C3-C4-C5,121.9
C4-C5-C6,121.3
C5-C6-C7,119.4
C5-C6-C10,118.8
C7-C6-C10,121.8
C6-C7-O8,126.0
C6-C7-O9,112.4
O8-C7-O9,121.6
C6-C10-C11,125.2
C6-C10-C23,119.1

CCc1ccc(C(=O)O[C@H](F)C(C)=O)c(C(F)(F)F)c1:

bond,length (Å)
C1-C2,1.528
C2-C3,1.502
C3:C4,1.392
C4:C5,1.387
C5:C6,1.393
C6-C7,1.490
C7=O8,1.198
C7-O9,1.362
O9-C10,1.403
C10-F11,1.367
C10-C12,1.529
C12-C13,1.497
C12=O14,1.207
C6:C15,1.401
C15-C16,1.509
C16-F17,1.335
C16-F18,1.338
C16-F19,1.340
C15:C20,1.390
C20:C3,1.394
C1-H21,1.089
C1-H22,1.089
C1-H23,1.089
C2-H24,1.091
C2-H25,1.090
C4-H26,1.082
C5-H27,1.080
C10-H28,1.086
C13-H29,1.085
C13-H30,1.089
C13-H31,1.090
C20-H32,1.081

angle,value (degrees)
C1-C2-C3,111.6
C2-C3-C4,121.0
C2-C3-C20,120.5
C4-C3-C20,118.3
C3-C4-C5,120.6
C4-C5-C6,120.9
C5-C6-C7,115.1
C5-C6-C15,118.9
C7-C6-C15,125.9
C6-C7-O8,124.2
C6-C7-O9,112.0
O8-C7-O9,123.7
C7-O9-C10,115.7
O9-C10-F11,108.6

CCc1ccc(C(=O)Oc2ccc3ccc(C(C)(C)C)cc3c2)o1:

bond,length (Å)
C1-C2,1.527
C2-C3,1.484
C3:C4,1.363
C4:C5,1.424
C5:C6,1.361
C6-C7,1.461
C7=O8,1.199
C7-O9,1.361
O9-C10,1.393
C10:C11,1.409
C11:C12,1.370
C12:C13,1.416
C13:C14,1.416
C14:C15,1.368
C15:C16,1.423
C16-C17,1.523
C17-C18,1.526
C17-C19,1.533
C17-C20,1.533
C16:C21,1.374
C21:C22,1.419
C22:C23,1.416
C6:O24,1.360
O24:C3,1.356
C23:C10,1.366
C22:C13,1.415
C1-H25,1.088
C1-H26,1.089
C1-H27,1.088
C2-H28,1.089
C2-H29,1.092
C4-H30,1.076
C5-H31,1.075
C11-H32,1.079
C12-H33,1.082
C14-H34,1.082
C15-H35,1.081
C18-H36,1.090
C18-H37,1.090
C18-H38,1.090
C19-H39,1.091
C19-H40,1.089
C19-H41,1.090
C20-H42,1.090
C20-H43,1.091
C20-H44,1.089
C21-H45,1.081
C23-H46,1.081

angle,value (degrees)
C1-C2-C3,112.7
C2-C3-C4,133.3
C2-C3-O24,116.6
C4-C3-O24,110.2
C3-C4-C5,106.5
C4-C5-C6,105.9
C5-C6-C7,132.8
C5-C6-O24,110.5
C7-C6-O24,116.7
C6-C7-O8,125.8
C6-C7-O9,109.3
O8-C7-O9,124.9
C7-O9-C10,117.5
O9-C10-C11,120.5

CCc1ccc(/C(Br)=N/O)c2occc12:

bond,length (Å)
C1-C2,1.529
C2-C3,1.501
C3:C4,1.387
C4:C5,1.399
C5:C6,1.392
C6-C7,1.468
C7-Br8,1.898
C7=N9,1.273
N9-O10,1.383
C6:C11,1.399
C11:O12,1.359
O12:C13,1.367
C13:C14,1.350
C14:C15,1.441
C15:C3,1.403
C15:C11,1.397
C1-H16,1.089
C1-H17,1.089
C1-H18,1.089
C2-H19,1.090
C2-H20,1.092
C4-H21,1.082
C5-H22,1.080
O10-H23,0.961
C13-H24,1.075
C14-H25,1.076

angle,value (degrees)
C1-C2-C3,112.1
C2-C3-C4,122.3
C2-C3-C15,121.1
C4-C3-C15,116.6
C3-C4-C5,122.2
C4-C5-C6,122.1
C5-C6-C7,122.3
C5-C6-C11,115.3
C7-C6-C11,122.5
C6-C7-Br8,118.1
C6-C7-N9,120.2
Br8-C7-N9,121.7
C7-N9-O10,114.1
C6-C11-O12,126.4

CCc1ccc(/C(Br)=N\O)c2occc12:

bond,length (Å)
C1-C2,1.529
C2-C3,1.501
C3:C4,1.390
C4:C5,1.399
C5:C6,1.392
C6-C7,1.470
C7-Br8,1.889
C7=N9,1.274
N9-O10,1.398
C6:C11,1.391
C11:O12,1.357
O12:C13,1.368
C13:C14,1.350
C14:C15,1.442
C15:C3,1.401
C15:C11,1.397
C1-H16,1.090
C1-H17,1.089
C1-H18,1.089
C2-H19,1.092
C2-H20,1.090
C4-H21,1.082
C5-H22,1.081
O10-H23,0.960
C13-H24,1.074
C14-H25,1.076

angle,value (degrees)
C1-C2-C3,111.8
C2-C3-C4,122.1
C2-C3-C15,121.0
C4-C3-C15,116.8
C3-C4-C5,122.1
C4-C5-C6,121.6
C5-C6-C7,121.8
C5-C6-C11,115.8
C7-C6-C11,122.4
C6-C7-Br8,117.1
C6-C7-N9,128.4
Br8-C7-N9,114.5
C7-N9-O10,111.2
C6-C11-O12,125.9